# Computed tautomers (isolated molecules, 298.15 K, ±0.014 to 0.04 eV)

tautomer A	tautomer B	ΔH (A to B) (eV)	ΔG (A to B) (eV)
CC(=O)NCC(=O)C=CCS(C)(=O)=O	CC(=O)N=CC(=O)CCCS(C)(=O)=O	0.449	0.441
CC(=O)NCC(=O)C=CCS(C)(=O)=O	C=C(O)NC=C(O)C=CCS(C)(=O)=O	1.435	1.425
CC(=O)NCC(=O)C=CCS(C)(=O)=O	CC(=O)NC=C(O)C=CCS(C)(=O)=O	0.188	0.176
CC(=O)NCC(=O)C=CCS(C)(=O)=O	C=C(O)N=CC(=O)CCCS(C)(=O)=O	0.972	0.955
CN(CS)C(=O)C[N+](=O)[O-]	CN(CS)C(O)=C[N+](=O)[O-]	0.243	0.274
CN(CS)C(=O)C[N+](=O)[O-]	CN(CS)C(=O)C=[N+]([O-])O	0.195	0.210
NC(=S)CC(=O)O	NC(=S)C=C(O)O	0.322	0.354
NC(=S)CC(=O)O	N=C(S)C=C(O)O	0.741	0.761
NC(=S)CC(=O)O	N=C(S)CC(=O)O	0.463	0.454
NC(=S)CC(=O)O	NC(S)=CC(=O)O	0.229	0.240
C=CC(CCC(F)(F)F)CC(C)=O	C=CC(CCC(F)(F)F)CC(=C)O	0.436	0.447
C=CC(CCC(F)(F)F)CC(C)=O	C=CC(C=C(C)O)CCC(F)(F)F	0.438	0.487
CCCC(=O)NO	CCC=C(O)NO	0.996	0.981
CCCC(=O)NO	CCCC(O)=NO	0.071	0.064
CCCC(=O)NO	CCCC(O)N=O	1.081	1.074
COC1SCCCC1CNc1cc(O)c(Cl)c(F)c1	COC1SCCCC1CNC1=CC(F)=C(Cl)C(=O)C1	0.633	0.580
COC1SCCCC1CNc1cc(O)c(Cl)c(F)c1	COC1SCCCC1CNC1=CC(=O)C(Cl)=C(F)C1	0.599	0.590
COC1SCCCC1CNc1cc(O)c(Cl)c(F)c1	COC1SCCCC1CN=C1C=C(O)C(Cl)=C(F)C1	1.110	1.081
COC1SCCCC1CNc1cc(O)c(Cl)c(F)c1	COC1SCCCC1CN=C1CC(=O)C(Cl)=C(F)C1	0.873	0.850